Reaction enthalpies from bond strengths (calculated, isolated molecules, 298.15 K, bond dissociation enthalpies in kJ/mol, machine-learned potential, ±2 kJ/mol)

C=C(C)CCC#N + chlorine, ClCl → hydrogen chloride, Cl + C=C(C)CC(Cl)C#N
Broken: H-C in C=C(C)CCC#N 388.9, Cl-Cl in chlorine, ClCl 242.0
Formed: H-Cl in hydrogen chloride, Cl 431.1, C-Cl in C=C(C)CC(Cl)C#N 299.2
ΔH = 630.9 - 730.3 = -99.4 kJ/mol